## Isomers of C13H14O2 (calculated, isolated molecules, 298.15 K, ±0.2 kcal/mol)

isomer: ΔH relative to the lowest isomer listed (kcal/mol)
C=CCOC(=O)/C=C/c1ccc(C)cc1: 0.0
C=CCOC(=O)/C=C\c1ccc(C)cc1: 4.6